**Vibrations, computed (gas phase, harmonic)**

**ClC/N=C\C=C\c1cccs1, C8H8ClNS**

Harmonic vibrations (cm^-1): 32, 44, 82, 96, 159, 197, 253, 299, 331, 418, 473, 535, 586, 631, 640, 716, 717, 735, 768, 830, 867, 874, 920, 950, 990, 998, 1015, 1066, 1100, 1153, 1221, 1236, 1256, 1300, 1319, 1334, 1383, 1419, 1465, 1517, 1555, 1655, 1672, 3066, 3108, 3147, 3167, 3185, 3211, 3229, 3255
Zero-point energy: 372 kJ/mol
Entropy at 298.15 K (vibrations below 60 cm^-1 counted as 60): 437.9 J/(mol K)
Rotational constants (GHz): 1.945, 0.359, 0.315

**Cl/N=C\C=C\Br, C3H3BrClN**

Harmonic vibrations (cm^-1): 98, 116, 164, 274, 328, 479, 584, 685, 787, 806, 929, 974, 1137, 1224, 1307, 1339, 1603, 1654, 3134, 3208, 3223
Zero-point energy: 144 kJ/mol
Entropy at 298.15 K (vibrations below 60 cm^-1 counted as 60): 356.2 J/(mol K)
Rotational constants (GHz): 7.012, 0.533, 0.495

**Cl/N=C/C=C/C1CC1, C6H8ClN**

Harmonic vibrations (cm^-1): 49, 73, 104, 191, 224, 283, 385, 424, 452, 594, 733, 783, 824, 833, 857, 920, 968, 1004, 1029, 1052, 1084, 1110, 1134, 1194, 1206, 1230, 1272, 1330, 1363, 1417, 1474, 1516, 1616, 1694, 3110, 3138, 3150, 3158, 3168, 3196, 3239, 3252
Zero-point energy: 334 kJ/mol
Entropy at 298.15 K (vibrations below 60 cm^-1 counted as 60): 387.1 J/(mol K)
Rotational constants (GHz): 8.554, 0.512, 0.502